Relaxed molecules, calculated positions (Å). Atoms in no particular order

atom x y z
C1 -0.48 0.84 -1.24
B2 -1.78 -1.10 3.03
C3 0.07 0.68 0.03
N4 -1.68 -1.74 0.64
H5 -1.76 1.02 1.07
H6 -0.02 -1.36 1.81
H7 -2.64 -2.65 2.37
C8 -0.79 0.55 1.25
C9 1.71 0.80 -2.27
C10 -1.01 -0.92 1.66
O11 -1.57 -0.22 4.05
H12 -1.10 -1.84 -0.18
H13 1.91 0.45 1.10
H14 -0.34 1.08 2.09
H15 -2.06 -0.47 4.84
H16 -0.13 1.03 -3.35
C17 2.58 0.89 -3.49
H18 -1.56 0.93 -1.34
C19 0.32 0.90 -2.37
C20 1.46 0.58 0.13
H21 -2.53 -1.28 0.32
H22 2.07 0.53 -4.38
H23 3.49 0.31 -3.37
H24 2.88 1.93 -3.68
H25 3.34 0.56 -0.90
O26 -2.64 -2.14 3.19
C27 2.26 0.64 -1.00

SMILES: Cc1ccc(C[C@H](N)B(O)O)cc1

---

atom x y z
Br1 -3.02 -0.76 1.13
C2 -1.72 0.67 0.78
H3 -0.94 1.25 -1.74
C4 0.31 -0.83 0.63
H5 -2.26 1.36 0.13
C6 -0.28 0.53 -1.26
H7 0.10 -1.18 1.63
C8 -0.54 0.11 0.03
H9 2.06 -2.04 0.41
C10 1.41 -1.32 -0.05
H11 -0.87 0.64 2.76
C12 -1.36 1.34 2.09
C13 2.80 -1.39 -2.07
C14 1.66 -0.88 -1.36
H15 -2.24 1.73 2.58
N16 3.72 -1.80 -2.64
H17 -0.67 2.16 1.89
C18 0.82 0.05 -1.96
H19 1.02 0.38 -2.97

SMILES: C[C@H](Br)c1ccc(C#N)cc1

---

atom x y z
N1 -0.80 -0.63 2.52
H2 -0.68 1.84 -0.20
C3 -0.93 0.11 1.39
H4 -0.07 -1.52 0.26
H5 -1.46 -0.71 -0.49
O6 1.54 0.47 0.12
O7 -1.37 1.25 1.42
C8 0.74 -0.26 -2.04
C9 0.39 0.34 -0.69
H10 -0.97 -0.18 3.40
F11 1.31 -1.51 -1.88
O12 -0.16 1.58 -0.98
H13 2.03 1.23 -0.21
H14 -0.30 -1.50 2.50
H15 -0.16 -0.36 -2.65
H16 1.46 0.39 -2.55
C17 -0.55 -0.56 0.10

SMILES: NC(=O)CC(O)(O)CF

---

atom x y z
H1 -0.53 2.21 -5.28
H2 1.11 0.30 3.08
C3 -0.53 1.15 -1.42
C4 -0.66 1.54 -4.41
C5 0.43 -0.54 3.09
O6 -1.63 1.23 -2.21
C7 1.35 -2.02 1.84
C8 0.24 -0.07 0.54
O9 -0.17 0.44 -4.38
H10 0.50 -2.62 3.77
H11 -1.07 3.07 -2.99
C12 -0.72 0.15 -0.36
H13 -0.77 -1.60 1.61
H14 2.07 -1.83 3.98
H15 -1.65 -0.40 -0.36
H16 2.28 -1.56 1.50
H17 1.26 -3.02 1.41
C18 0.16 -1.05 1.64
C19 -1.50 2.12 -3.30
H20 -0.44 -0.30 3.70
H21 -2.51 2.29 -3.68
C22 1.17 -1.87 3.37
H23 1.15 0.52 0.46
O24 0.44 1.84 -1.59

SMILES: O=CCOC(=O)/C=C/C1CCC1

---

atom x y z
H1 -1.97 3.13 1.92
O2 2.22 -0.42 1.24
C3 -1.33 1.13 1.44
B4 1.92 -1.14 0.13
C5 0.47 -1.83 0.11
H6 3.11 -0.06 1.20
C7 -0.29 0.85 -0.71
C8 -1.06 3.00 -0.01
H9 2.43 -1.87 -1.56
H10 0.59 -2.76 0.67
H11 -1.67 0.70 2.38
H12 -0.66 -1.27 1.74
O13 -1.27 -2.31 -1.48
C14 -1.50 2.48 1.19
F15 -1.23 4.31 -0.25
H16 0.17 0.24 -1.48
O17 0.82 -2.69 -2.11
N18 -0.62 -1.09 0.75
H19 -1.67 -1.94 -0.67
O20 2.82 -1.32 -0.86
C21 -0.46 2.21 -0.97
H22 -0.13 2.65 -1.89
C23 0.04 -2.31 -1.27
C24 -0.72 0.30 0.49

SMILES: O=C(O)[C@H](Nc1ccc(F)cc1)B(O)O

---

atom x y z
O1 -1.03 -0.73 -1.45
H2 1.62 -0.45 -1.60
H3 0.22 1.53 -1.18
H4 0.65 -0.21 1.34
C5 1.37 2.31 0.49
H6 1.95 3.05 -0.05
H7 -2.25 -2.86 -0.61
H8 -2.94 -2.67 1.03
C9 -2.52 -2.15 0.17
C10 0.86 1.21 -0.37
C11 1.70 0.01 -0.62
F12 0.33 2.96 1.09
H13 -3.24 -1.44 -0.24
O14 -1.36 -1.47 0.65
H15 2.66 -0.05 -0.13
C16 0.49 -0.10 0.28
F17 2.16 1.82 1.49
C18 -0.69 -0.78 -0.29

SMILES: COC(=O)[C@H]1C[C@@H]1C(F)F